## Bond dissociation enthalpy by substituent (computed, isolated molecules, 298.15 K, from a machine-learned potential, ±0.02 eV)

substituent: molecule, product, bond dissociation enthalpy (eV)
amino: (4-aminophenyl)cyclobutane (Nc1ccc(C2CCC2)cc1), Nc1c[c]c(C2CCC2)cc1 + [H], 4.839
hydroxymethyl: OCc1ccc(C2CCC2)cc1, OCc1c[c]c(C2CCC2)cc1 + [H], 4.852
carbamoyl: NC(=O)c1ccc(C2CCC2)cc1, NC(=O)c1c[c]c(C2CCC2)cc1 + [H], 4.864
fluoro: (4-fluorophenyl)cyclobutane (Fc1ccc(C2CCC2)cc1), Fc1c[c]c(C2CCC2)cc1 + [H], 4.870
difluoromethyl: FC(F)c1ccc(C2CCC2)cc1, FC(F)c1c[c]c(C2CCC2)cc1 + [H], 4.871
trifluoromethoxy: FC(F)(F)Oc1ccc(C2CCC2)cc1, FC(F)(F)Oc1c[c]c(C2CCC2)cc1 + [H], 4.877
nitro: (4-nitrophenyl)cyclobutane (O=[N+]([O-])c1ccc(C2CCC2)cc1), O=[N+]([O-])c1c[c]c(C2CCC2)cc1 + [H], 4.889
trifluoromethyl: (4-(trifluoromethyl)phenyl)cyclobutane (FC(F)(F)c1ccc(C2CCC2)cc1), FC(F)(F)c1c[c]c(C2CCC2)cc1 + [H], 4.907

4-methoxyphenyl: COc1ccc(CC(Cl)C=O)cc1, COc1ccc([CH]C(Cl)C=O)cc1 + [H], 3.793
4-chlorophenyl: O=CC(Cl)Cc1ccc(Cl)cc1, O=CC(Cl)[CH]c1ccc(Cl)cc1 + [H], 3.818
4-cyanophenyl: N#Cc1ccc(CC(Cl)C=O)cc1, N#Cc1ccc([CH]C(Cl)C=O)cc1 + [H], 3.825
propynyl: CC#CCC(Cl)C=O, CC#C[CH]C(Cl)C=O + [H], 3.846
phenoxy: O=CC(Cl)COc1ccccc1, O=CC(Cl)[CH]Oc1ccccc1 + [H], 4.075
methoxycarbonyl: COC(=O)CC(Cl)C=O, COC(=O)[CH]C(Cl)C=O + [H], 4.216
2-hydroxyethyl: O=CC(Cl)CCCO, O=CC(Cl)[CH]CCO + [H], 4.286
H: CC(Cl)C=O, [CH2]C(Cl)C=O + [H], 4.425

acetyl: C#Cc1cccc(CCC(C)=O)c1, C#Cc1[c]c(CCC(C)=O)ccc1 + [H], 4.921
carbamoyl: C#Cc1cccc(CCC(N)=O)c1, C#Cc1[c]c(CCC(N)=O)ccc1 + [H], 4.923
amino: C#Cc1cccc(CCN)c1, C#Cc1[c]c(CCN)ccc1 + [H], 4.932
ethynyl: C#CCCc1cccc(C#C)c1, C#CCCc1[c]c(C#C)ccc1 + [H], 4.936
acetamido: C#Cc1cccc(CCNC(C)=O)c1, C#Cc1[c]c(CCNC(C)=O)ccc1 + [H], 4.936
dimethylamino: C#Cc1cccc(CCN(C)C)c1, C#Cc1[c]c(CCN(C)C)ccc1 + [H], 4.936
acetoxy: C#Cc1cccc(CCOC(C)=O)c1, C#Cc1[c]c(CCOC(C)=O)ccc1 + [H], 4.939
trifluoromethyl: C#Cc1cccc(CCC(F)(F)F)c1, C#Cc1[c]c(CCC(F)(F)F)ccc1 + [H], 4.941